Geometry (computed, isolated molecules, Å, at the energy minimum)

17
C5H8N2O2
C -2.200 -0.218 -0.328
H -0.639 1.798 -1.050
H 2.288 0.914 -1.936
C 1.251 1.328 -0.206
H -0.434 -1.462 2.261
O -0.109 -1.193 0.233
N 2.320 1.358 -1.039
C -0.059 0.899 -0.842
C -0.553 -1.995 1.315
O 1.309 1.672 0.958
N -3.280 -0.420 -0.688
H 0.088 0.360 -1.777
H 3.214 1.587 -0.644
H -1.599 -2.282 1.187
H -0.854 0.522 1.104
H 0.067 -2.885 1.318
C -0.813 0.017 0.134

Structure: CO[C@H](C#N)CC(N)=O